# Geometry and vibrations (calculated, isolated molecules, Å, at the energy minimum)

## CP(C)/C=C/Cl, C4H8ClP

Harmonic vibrations (cm^-1): 65, 140, 152, 198, 210, 250, 310, 314, 346, 688, 724, 785, 792, 819, 834, 890, 934, 963, 970, 1195, 1305, 1316, 1332, 1467, 1468, 1477, 1482, 1619, 3027, 3029, 3114, 3116, 3132, 3133, 3134, 3209
Zero-point energy: 2.972 eV
Entropy at 298.15 K (vibrations below 60 cm^-1 counted as 60): 379.4 J/(mol K)
Rotational constants (GHz): 5.560, 0.909, 0.849

14
C4H8ClP
C 1.5313 -0.8926 0.5021
P -0.2719 -0.8329 0.1508
C -0.8095 0.0869 1.6488
C -0.2793 0.5420 -1.0342
C -0.9101 0.4116 -2.1982
Cl -0.9727 1.6656 -3.3843
H 2.0602 -1.2991 -0.3578
H 1.7035 -1.5533 1.3517
H 1.9334 0.0943 0.7359
H -1.8615 0.3507 1.5589
H -0.6931 -0.5566 2.5206
H -0.2247 0.9951 1.8002
H 0.2264 1.4746 -0.7997
H -1.4320 -0.4863 -2.4948

## CP(C)/C=C\Cl, C4H8ClP

Harmonic vibrations (cm^-1): 53, 124, 187, 201, 211, 230, 268, 437, 542, 661, 688, 697, 728, 812, 834, 898, 926, 934, 971, 1174, 1314, 1324, 1337, 1468, 1469, 1478, 1483, 1610, 3030, 3033, 3119, 3120, 3129, 3138, 3144, 3218
Zero-point energy: 2.975 eV
Entropy at 298.15 K (vibrations below 60 cm^-1 counted as 60): 375.3 J/(mol K)
Rotational constants (GHz): 4.684, 1.285, 1.123

14
C4H8ClP
C 0.2381 0.0759 1.9460
P 0.5134 0.7384 0.2545
C -1.2314 1.0711 -0.2234
C 0.7844 -0.8447 -0.5971
C 0.9569 -0.9987 -1.9088
Cl 0.8848 0.3197 -3.0243
H 1.1745 -0.3194 2.3373
H -0.5197 -0.7080 1.9666
H -0.0781 0.8900 2.5969
H -1.8806 0.2205 -0.0169
H -1.2759 1.3101 -1.2838
H -1.5828 1.9370 0.3375
H 0.8653 -1.7459 0.0024
H 1.1512 -1.9460 -2.3869

## CP(C)/C=C/c1ccc(Cl)cc1, C10H12ClP

Harmonic vibrations (cm^-1): 16, 48, 60, 77, 159, 195, 198, 201, 234, 266, 274, 308, 366, 413, 414, 467, 508, 642, 674, 694, 712, 722, 801, 805, 832, 836, 843, 860, 893, 937, 963, 968, 981, 1001, 1033, 1120, 1122, 1196, 1217, 1249, 1308, 1314, 1321, 1330, 1350, 1433, 1466, 1467, 1476, 1482, 1530, 1610, 1642, 1660, 3024, 3026, 3105, 3112, 3112, 3130, 3130, 3139, 3182, 3193, 3212, 3214
Zero-point energy: 5.162 eV
Entropy at 298.15 K (vibrations below 60 cm^-1 counted as 60): 481.2 J/(mol K)
Rotational constants (GHz): 2.629, 0.219, 0.213

24
C10H12ClP
C -1.6228 2.8311 1.8193
P 0.0883 2.1580 1.8742
C 0.9268 3.4946 0.9278
C -0.0523 0.9261 0.5527
C 0.3547 -0.3402 0.7247
C 0.2959 -1.4255 -0.2613
C 0.6536 -2.7164 0.1347
C 0.6053 -3.7864 -0.7505
C 0.1966 -3.5599 -2.0558
Cl 0.1294 -4.8788 -3.1736
C -0.1582 -2.2845 -2.4832
C -0.1058 -1.2288 -1.5874
H -1.6759 3.7256 2.4398
H -1.9247 3.0892 0.8029
H -2.3177 2.0962 2.2218
H 1.9620 3.2151 0.7400
H 0.9234 4.4091 1.5209
H 0.4308 3.6901 -0.0242
H -0.4821 1.2392 -0.3970
H 0.7671 -0.6152 1.6909
H 0.9710 -2.8868 1.1550
H 0.8794 -4.7822 -0.4356
H -0.4676 -2.1292 -3.5060
H -0.3771 -0.2404 -1.9302

## CP(C)/C=C/c1cccs1, C8H11PS

Harmonic vibrations (cm^-1): 32, 64, 82, 98, 198, 200, 214, 243, 253, 291, 335, 415, 501, 581, 609, 684, 695, 711, 722, 761, 799, 811, 832, 852, 873, 892, 917, 934, 968, 989, 1062, 1099, 1201, 1233, 1276, 1314, 1321, 1330, 1387, 1467, 1467, 1470, 1476, 1482, 1556, 1653, 3024, 3026, 3088, 3112, 3112, 3129, 3130, 3146, 3211, 3226, 3254
Zero-point energy: 4.514 eV
Entropy at 298.15 K (vibrations below 60 cm^-1 counted as 60): 447.0 J/(mol K)
Rotational constants (GHz): 2.729, 0.402, 0.385

21
C8H11PS
C -2.7967 1.0101 -1.5032
P -1.1210 0.5160 -2.0794
C -0.4757 2.1871 -2.4971
C -0.3211 0.2957 -0.4708
C 0.3484 -0.8263 -0.1629
C 1.0143 -1.1085 1.0953
C 1.6986 -2.2545 1.4191
C 2.2400 -2.2306 2.7308
C 1.9584 -1.0647 3.3838
S 1.0368 0.0041 2.4133
H -2.7532 1.8100 -0.7625
H -3.3830 1.3507 -2.3566
H -3.2995 0.1485 -1.0674
H -1.0003 2.5670 -3.3735
H -0.6076 2.8909 -1.6737
H 0.5834 2.1164 -2.7385
H -0.3930 1.0970 0.2648
H 0.4160 -1.6169 -0.9038
H 1.8033 -3.0808 0.7321
H 2.8102 -3.0347 3.1687
H 2.2420 -0.7763 4.3816

## CP(C)/C=C\c1cccs1, C8H11PS

Harmonic vibrations (cm^-1): 24, 70, 108, 154, 183, 197, 209, 225, 250, 274, 429, 504, 518, 581, 586, 663, 699, 703, 720, 731, 760, 818, 835, 854, 873, 900, 924, 928, 970, 977, 1066, 1093, 1141, 1206, 1289, 1313, 1329, 1395, 1404, 1463, 1467, 1469, 1477, 1482, 1561, 1624, 3029, 3032, 3119, 3121, 3126, 3130, 3131, 3150, 3208, 3224, 3256
Zero-point energy: 4.524 eV
Entropy at 298.15 K (vibrations below 60 cm^-1 counted as 60): 438.7 J/(mol K)
Rotational constants (GHz): 2.488, 0.505, 0.454

21
C8H11PS
C -0.6903 1.5900 1.1285
P 1.0215 1.2827 0.5218
C 1.9683 1.9558 1.9426
C 1.1761 -0.4824 0.9196
C 0.5896 -1.5271 0.3047
C -0.3002 -1.5112 -0.8454
C -0.6255 -0.5144 -1.7381
C -1.5232 -0.9451 -2.7468
C -1.8767 -2.2597 -2.6123
S -1.1137 -2.9757 -1.2645
H -1.4029 1.0741 0.4871
H -0.8963 2.6591 1.0802
H -0.8179 1.2423 2.1532
H 3.0261 1.7322 1.8115
H 1.8554 3.0389 1.9680
H 1.6288 1.5412 2.8924
H 1.8346 -0.7217 1.7492
H 0.7907 -2.5147 0.7062
H -0.2133 0.4821 -1.6875
H -1.8892 -0.3101 -3.5384
H -2.5420 -2.8361 -3.2320

## CS(=O)(=O)/C=C/C1CCC1, C7H12O2S

Harmonic vibrations (cm^-1): 36, 80, 90, 113, 175, 214, 250, 291, 306, 351, 402, 485, 515, 527, 638, 753, 774, 794, 820, 844, 914, 940, 951, 974, 983, 991, 1008, 1045, 1102, 1169, 1178, 1208, 1221, 1260, 1260, 1264, 1281, 1285, 1318, 1352, 1374, 1378, 1462, 1463, 1483, 1492, 1517, 1683, 3060, 3061, 3063, 3070, 3073, 3122, 3128, 3140, 3150, 3166, 3176, 3187
Zero-point energy: 4.985 eV
Entropy at 298.15 K (vibrations below 60 cm^-1 counted as 60): 429.7 J/(mol K)
Rotational constants (GHz): 3.163, 0.476, 0.463

22
C7H12O2S
C 3.7439 -0.0749 0.3505
S 2.4540 0.5846 1.3618
O 2.2593 1.9544 0.9846
O 2.7523 0.2414 2.7213
C 1.0454 -0.3371 0.8757
C 0.0422 0.2518 0.2256
C -1.2174 -0.4216 -0.1705
C -1.6872 -0.2847 -1.6425
C -3.1366 -0.1720 -1.1250
C -2.5585 0.2386 0.2456
H 3.8385 -1.1397 0.5451
H 3.5130 0.1211 -0.6922
H 4.6527 0.4438 0.6478
H 1.0391 -1.3729 1.1897
H 0.1448 1.3048 -0.0203
H -1.2062 -1.4707 0.1268
H -1.3451 0.6604 -2.0645
H -1.4367 -1.0934 -2.3247
H -3.8019 0.5258 -1.6260
H -3.6152 -1.1485 -1.0754
H -2.4431 1.3199 0.3180
H -3.0372 -0.1314 1.1485